Reaction thermochemistry (computed, gas phase, 298.15 K, ±0.7 kcal/mol)

| reaction | ΔH (kcal/mol) | ΔG (kcal/mol) |
| --- | --- | --- |
| NCc1nc([N+](=O)[O-])cs1 + ClCl ⇌ NC(Cl)c1nc([N+](=O)[O-])cs1 + Cl | -31.9 | -30.8 |
| NCc1nc([N+](=O)[O-])cs1 + ClCl ⇌ NCc1nc([N+](=O)[O-])c(Cl)s1 + Cl | -21.8 | -21.0 |
| FC(F)(F)c1cccc(NCBr)c1 + ClCl ⇌ FC(F)(F)c1ccc(Cl)c(NCBr)c1 + Cl | -29.6 | -28.9 |
| FC(F)(F)c1cccc(NCBr)c1 + C ⇌ Cc1cccc(NCBr)c1 + FC(F)F | 5.1 | 2.3 |
| CSN1CCN(Cl)CC1 + ClCl ⇌ ClCSN1CCN(Cl)CC1 + Cl | -27.1 | -26.5 |
| CSN1CCN(Cl)CC1 + ClCl ⇌ CSN1CCN(Cl)C(Cl)C1 + Cl | -30.7 | -30.1 |